# Computed reaction enthalpies from bond strengths (isolated molecules, 298.15 K, bond dissociation enthalpies in kJ/mol, ±2 kJ/mol)

CC(=O)Nc1ccc(C(F)(F)F)nc1 + O -> OC(F)(F)F + CC(=O)Nc1cccnc1; broken C-C in CC(=O)Nc1ccc(C(F)(F)F)nc1 443.0, O-H in O 496.4; formed C-O in OC(F)(F)F 479.6, C-H in CC(=O)Nc1cccnc1 454.1; ΔH 939.4 - 933.7 = 5.7 kJ/mol

CC(=O)Nc1ccc(N(C)C)nc1 + S -> CS + CN(C)c1ccc(NC=O)cn1; broken C-C in CC(=O)Nc1ccc(N(C)C)nc1 367.6, S-H in S 380.5; formed C-S in CS 311.1, C-H in CN(C)c1ccc(NC=O)cn1 393.6; ΔH 748.1 - 704.7 = 43.4 kJ/mol